## Conformers of COc1nnc(B(O)OC(C)(C)C)s1 (computed, isolated molecules, atoms numbered as in the SMILES, hydrogens last, ±0.4 kJ/mol)

{"conformer": "1", "shape": "C1-O2-C3-N4 0°; N5-C6-B7-O8 0°; C6-B7-O8-H18 0°; C6-B7-O9-C10 -180°; B7-O9-C10-C11 62°", "energy_above_the_lowest_kj_per_mol": 0.0}
{"conformer": "2", "shape": "C1-O2-C3-N4 0°; N5-C6-B7-O8 179°; C6-B7-O8-H18 180°; C6-B7-O9-C10 0°; B7-O9-C10-C11 63°", "energy_above_the_lowest_kj_per_mol": 19.2}
{"conformer": "3", "shape": "C1-O2-C3-N4 0°; N5-C6-B7-O8 -179°; C6-B7-O8-H18 180°; C6-B7-O9-C10 -179°; B7-O9-C10-C11 -62°", "energy_above_the_lowest_kj_per_mol": 32.7}